Dissociation curves, calculated (isolated molecules, molecules kept rigid in the shapes that they have in contact, zero with the same shapes far apart, machine-learned potential, ±0.004 eV)

NC(=S)CBr and 2-pyridone (O=c1cccc[nH]1), S···H:

distance (Å),interaction energy (eV)
1.91,-0.317
2.11,-0.719
2.31,-0.806
2.51,-0.759
2.71,-0.664
3.01,-0.512
3.31,-0.384
3.81,-0.239
4.31,-0.155
5.31,-0.073
6.31,-0.039
8.31,-0.016

methylammonium (C[NH3+]) and dimethyl sulfide (CSC), H···S:

distance (Å),interaction energy (eV)
1.74,-0.523
1.94,-0.771
2.14,-0.827
2.34,-0.792
2.54,-0.719
2.84,-0.594
3.14,-0.480
3.64,-0.336
4.14,-0.242
5.14,-0.136
6.14,-0.081
8.14,-0.042

FC(F)C(Cl)Cl and ethanol (CCO), Cl···C:

distance (Å),interaction energy (eV)
3.30,-0.133
3.50,-0.245
3.70,-0.271
3.90,-0.257
4.10,-0.227
4.40,-0.178
4.70,-0.136
5.20,-0.087
5.70,-0.057
6.70,-0.028
7.70,-0.015
9.70,-0.006

benzonitrile (N#Cc1ccccc1) and isobutane (CC(C)C), C···C:

distance (Å),interaction energy (eV)
3.09,-0.061
3.29,-0.125
3.49,-0.140
3.69,-0.132
3.89,-0.115
4.19,-0.088
4.49,-0.065
4.99,-0.038
5.49,-0.023
6.49,-0.010
7.49,-0.004
9.49,-0.001